## Tautomers (computed, isolated molecules, 298.15 K, ±1.7 kJ/mol)

tautomer A	tautomer B	ΔH (A to B) (kJ/mol)	ΔG (A to B) (kJ/mol)
CC1(C(=N)O)CCSC1	CC1(C(N)=O)CCSC1	-54	-54